Conformers, computed (isolated molecules, atoms numbered as in the SMILES, hydrogens last, from a machine-learned potential, ±0.4 kJ/mol)

O=C(Nc1cc(S)no1)N[C@@H]1CCNC1

| conformer | shape | relative energy (kJ/mol) |
| --- | --- | --- |
| 1 | O1-C2-N3-C4 -1°; C2-N3-C4-C5 -2°; C5-C6-S7-H18 180°; O1-C2-N10-C11 12°; C2-N10-C11-C12 -166° | 0.0 |
| 2 | O1-C2-N3-C4 0°; C2-N3-C4-C5 -3°; C5-C6-S7-H18 -4°; O1-C2-N10-C11 12°; C2-N10-C11-C12 -165° | 4.2 |
| 3 | O1-C2-N3-C4 -174°; C2-N3-C4-C5 172°; C5-C6-S7-H18 -179°; O1-C2-N10-C11 0°; C2-N10-C11-C12 -172° | 8.4 |
| 4 | O1-C2-N3-C4 -178°; C2-N3-C4-C5 180°; C5-C6-S7-H18 -180°; O1-C2-N10-C11 1°; C2-N10-C11-C12 55° | 8.5 |
| 5 | O1-C2-N3-C4 -1°; C2-N3-C4-C5 3°; C5-C6-S7-H18 3°; O1-C2-N10-C11 -9°; C2-N10-C11-C12 -170° | 9.7 |

CCO[C@]1(COC(F)(F)F)C[C@@H]([N+](=O)[O-])C1

| conformer | shape | relative energy (kJ/mol) |
| --- | --- | --- |
| 1 | C1-C2-O3-C4 -167°; C2-O3-C4-C5 -55°; O3-C4-C5-O6 -58°; C4-C5-O6-C7 171°; C5-O6-C7-F8 -63° | 0.0 |
| 2 | C1-C2-O3-C4 164°; C2-O3-C4-C5 55°; O3-C4-C5-O6 58°; C4-C5-O6-C7 -170°; C5-O6-C7-F8 62° | 2.7 |
| 3 | C1-C2-O3-C4 -166°; C2-O3-C4-C5 -55°; O3-C4-C5-O6 -57°; C4-C5-O6-C7 170°; C5-O6-C7-F8 177° | 2.8 |
| 4 | C1-C2-O3-C4 163°; C2-O3-C4-C5 65°; O3-C4-C5-O6 176°; C4-C5-O6-C7 -178°; C5-O6-C7-F8 -179° | 3.4 |
| 5 | C1-C2-O3-C4 -180°; C2-O3-C4-C5 180°; O3-C4-C5-O6 180°; C4-C5-O6-C7 180°; C5-O6-C7-F8 -180° | 5.2 |

CCO[C@]1(COC(F)(F)F)C[C@H]([N+](=O)[O-])C1

| conformer | shape | relative energy (kJ/mol) |
| --- | --- | --- |
| 1 | C1-C2-O3-C4 -164°; C2-O3-C4-C5 -168°; O3-C4-C5-O6 -178°; C4-C5-O6-C7 180°; C5-O6-C7-F8 -60° | 0.0 |
| 2 | C1-C2-O3-C4 165°; C2-O3-C4-C5 70°; O3-C4-C5-O6 177°; C4-C5-O6-C7 -178°; C5-O6-C7-F8 61° | 2.0 |
| 3 | C1-C2-O3-C4 -165°; C2-O3-C4-C5 -68°; O3-C4-C5-O6 -174°; C4-C5-O6-C7 -171°; C5-O6-C7-F8 -177° | 3.0 |
| 4 | C1-C2-O3-C4 -163°; C2-O3-C4-C5 -73°; O3-C4-C5-O6 76°; C4-C5-O6-C7 175°; C5-O6-C7-F8 -61° | 4.0 |

CNC1(NS(=O)(=O)[C@@H]2CCCNC2)CC1

| conformer | shape | relative energy (kJ/mol) |
| --- | --- | --- |
| 1 | C1-N2-C3-N4 56°; N2-C3-N4-S5 60°; C3-N4-S5-O6 13°; N4-S5-C8-C9 64°; S5 on C8 equatorial | 0.0 |
| 2 | C1-N2-C3-N4 56°; N2-C3-N4-S5 62°; C3-N4-S5-O6 14°; N4-S5-C8-C9 -60°; S5 on C8 equatorial | 0.8 |
| 3 | C1-N2-C3-N4 -81°; N2-C3-N4-S5 95°; C3-N4-S5-O6 -138°; N4-S5-C8-C9 -176°; S5 on C8 equatorial | 11.4 |
| 4 | C1-N2-C3-N4 -166°; N2-C3-N4-S5 -72°; C3-N4-S5-O6 143°; N4-S5-C8-C9 -62°; S5 on C8 equatorial; hydrogen bond N2-H···O7 2.27 Å | 12.6 |
| 5 | C1-N2-C3-N4 -67°; N2-C3-N4-S5 109°; C3-N4-S5-O6 -35°; N4-S5-C8-C9 -173°; S5 on C8 equatorial | 13.9 |

O=CCOC(=S)CO

| conformer | shape | relative energy (kJ/mol) |
| --- | --- | --- |
| 1 | O1-C2-C3-O4 -176°; C2-C3-O4-C5 72°; C3-O4-C5-S6 -1°; O4-C5-C7-O8 177°; C5-C7-O8-H14 6° | 0.0 |
| 2 | O1-C2-C3-O4 2°; C2-C3-O4-C5 77°; C3-O4-C5-S6 6°; O4-C5-C7-O8 -172°; C5-C7-O8-H14 -13° | 0.0 |
| 3 | O1-C2-C3-O4 1°; C2-C3-O4-C5 -179°; C3-O4-C5-S6 0°; O4-C5-C7-O8 180°; C5-C7-O8-H14 0° | 5.4 |
| 4 | O1-C2-C3-O4 6°; C2-C3-O4-C5 78°; C3-O4-C5-S6 3°; O4-C5-C7-O8 -29°; C5-C7-O8-H14 53° | 9.6 |
| 5 | O1-C2-C3-O4 2°; C2-C3-O4-C5 179°; C3-O4-C5-S6 2°; O4-C5-C7-O8 34°; C5-C7-O8-H14 -49° | 12.5 |

O=C(NCc1ccccc1)NCc1ccccc1

| conformer | shape | relative energy (kJ/mol) |
| --- | --- | --- |
| 1 | O1-C2-N3-C4 21°; C2-N3-C4-C5 83°; N3-C4-C5-C6 95°; O1-C2-N11-C12 -177°; C2-N11-C12-C13 62° | 0.0 |
| 2 | O1-C2-N3-C4 -12°; C2-N3-C4-C5 -86°; N3-C4-C5-C6 -104°; O1-C2-N11-C12 -12°; C2-N11-C12-C13 -86° | 1.9 |
| 3 | O1-C2-N3-C4 15°; C2-N3-C4-C5 87°; N3-C4-C5-C6 104°; O1-C2-N11-C12 -15°; C2-N11-C12-C13 -87° | 3.6 |
| 4 | O1-C2-N3-C4 11°; C2-N3-C4-C5 -179°; N3-C4-C5-C6 79°; O1-C2-N11-C12 12°; C2-N11-C12-C13 87° | 6.0 |